**Geometry and vibrations of CC(=O)NCC(=O)/C=C/C[N+](=O)[O-], C7H10N2O4 (calculated, isolated molecules, Å, at the energy minimum)**

Vibrational wavenumbers, cm⁻¹: 13, 25, 36, 47, 52, 68, 99, 153, 177, 188, 269, 290, 309, 412, 469, 474, 520, 550, 614, 630, 642, 661, 728, 819, 851, 934, 982, 993, 1008, 1014, 1014, 1062, 1126, 1176, 1213, 1230, 1254, 1278, 1303, 1321, 1355, 1393, 1405, 1414, 1479, 1482, 1488, 1502, 1547, 1621, 1699, 1735, 1750, 3033, 3060, 3063, 3082, 3147, 3149, 3172, 3178, 3198, 3631
Zero-point energy: 464 kJ/mol
Entropy at 298.15 K (vibrations below 60 cm^-1 counted as 60): 512.3 J/(mol K)
Rotational constants (GHz): 1.687, 0.274, 0.243

23
CC(=O)NCC(=O)/C=C/C[N+](=O)[O-]
N -1.394 1.138 1.276
O 3.303 -0.532 -2.689
C -0.112 -1.613 -0.980
H -3.187 2.401 2.550
O 0.080 2.558 2.205
H 1.470 -3.108 -2.454
C 1.202 -1.424 -1.129
C -1.074 2.189 2.070
H 0.158 1.065 -0.125
H -2.337 0.800 1.182
H -2.256 3.908 2.442
H -2.047 2.855 3.833
C -2.228 2.869 2.761
C -0.369 0.418 0.581
O 2.825 -2.092 -4.122
O -2.178 -0.973 -0.095
C -0.986 -0.746 -0.161
H 1.713 -0.597 -0.654
C 2.044 -2.342 -1.945
H 2.829 -2.800 -1.344
N 2.781 -1.586 -3.015
H 0.388 0.046 1.277
H -0.623 -2.435 -1.466